Conformers (calculated, isolated molecules, atoms numbered as in the SMILES, hydrogens last, ±0.004 eV)

Oc1ccc2c(Cc3ccccc3)c[nH]c2c1:

conformer	shape	energy above the lowest (eV)
1	H18-O1-C2-C3 0°; C5-C6-C7-C8 -58°; C6-C7-C8-C9 -39°	0.000
2	H18-O1-C2-C3 -1°; C5-C6-C7-C8 55°; C6-C7-C8-C9 -137°	0.001
3	H18-O1-C2-C3 -178°; C5-C6-C7-C8 179°; C6-C7-C8-C9 -86°	0.016
4	H18-O1-C2-C3 180°; C5-C6-C7-C8 -58°; C6-C7-C8-C9 142°	0.017

Oc1ccc2cc[nH]c2c1:

conformer	shape	energy above the lowest (eV)
1	H11-O1-C2-C3 0°	0.000
2	H11-O1-C2-C3 180°	0.014

Sc1c[nH]c2cc(Cc3ccccc3)ccc12:

conformer	shape	energy above the lowest (eV)
1	H18-S1-C2-C3 -107°; C6-C7-C8-C9 -30°; C7-C8-C9-C10 -74°	0.000
2	H18-S1-C2-C3 107°; C6-C7-C8-C9 -116°; C7-C8-C9-C10 60°	0.007
3	H18-S1-C2-C3 -107°; C6-C7-C8-C9 -57°; C7-C8-C9-C10 -60°	0.010
4	H18-S1-C2-C3 2°; C6-C7-C8-C9 -115°; C7-C8-C9-C10 -143°	0.111
5	H18-S1-C2-C3 -3°; C6-C7-C8-C9 116°; C7-C8-C9-C10 -61°	0.112

Sc1c[nH]c2cc(Cl)ccc12:

conformer	shape	energy above the lowest (eV)
1	H12-S1-C2-C3 -108°	0.000
2	H12-S1-C2-C3 0°	0.104

Sc1ccc2c(Br)c[nH]c2c1:

conformer	shape	energy above the lowest (eV)
1	H12-S1-C2-C3 -40°	0.000
2	H12-S1-C2-C3 179°	0.008

Sc1ccc2c(C3CC3)c[nH]c2c1:

conformer	shape	energy above the lowest (eV)
1	H14-S1-C2-C3 -47°; C5-C6-C7-C8 149°	0.000
2	H14-S1-C2-C3 -143°; C5-C6-C7-C8 -80°	0.014
3	H14-S1-C2-C3 42°; C5-C6-C7-C8 36°	0.027
4	H14-S1-C2-C3 138°; C5-C6-C7-C8 36°	0.042